Electron affinities of radicals (calculated, gas phase, 298.15 K, ±0.02 eV)

radical: anion; electron affinity (eV)
- N#C[CH]CC(=O)OO[N+](=O)[O-]: N#C[CH-]CC(=O)OO[N+](=O)[O-]; 2.192
- C=C[C]1CC(=O)OC1=O: C=C[C-]1CC(=O)OC1=O; 2.521
- C=CC1[CH]C(=O)OC1=O: C=CC1[CH-]C(=O)OC1=O; 2.682
- C#Cc1oc(C(=O)O)cc1S([CH2])(=O)=O: C#Cc1oc(C(=O)O)cc1S([CH2-])(=O)=O; 2.769
- N#CC[CH]C(=O)OO[N+](=O)[O-]: N#CC[CH-]C(=O)OO[N+](=O)[O-]; 3.043
- [C]#Cc1oc(C(=O)O)cc1S(C)(=O)=O: [C-]#Cc1oc(C(=O)O)cc1S(C)(=O)=O; 4.219
- C#Cc1oc(C([O])=O)cc1S(C)(=O)=O: C#Cc1oc(C(=O)[O-])cc1S(C)(=O)=O; 4.248